# Bond dissociation enthalpy by substituent (calculated, isolated molecules, 298.15 K, ±0.5 kcal/mol)

substituent: molecule, product, bond dissociation enthalpy (kcal/mol)
H: N=CCC1CO1, N=C[CH]C1CO1 + [H], 87.3
acetyl: CC(=O)C(=N)CC1CO1, CC(=O)C(=N)[CH]C1CO1 + [H], 88.9
ethyl: CCC(=N)CC1CO1, CCC(=N)[CH]C1CO1 + [H], 89.4
fluoromethyl: N=C(CF)CC1CO1, N=C([CH]C1CO1)CF + [H], 91.4
mercapto: N=C(S)CC1CO1, N=C(S)[CH]C1CO1 + [H], 91.5
amino: N=C(N)CC1CO1, N=C(N)[CH]C1CO1 + [H], 91.7
hydroxy: N=C(O)CC1CO1, N=C(O)[CH]C1CO1 + [H], 92.2

fluoro: CC(C)c1cccc(C(=O)CF)c1, CC(C)c1cc[c]c(C(=O)CF)c1 + [H], 111.8
vinyl: C=CCC(=O)c1cccc(C(C)C)c1, C=CCC(=O)c1[c]ccc(C(C)C)c1 + [H], 111.9
ethyl: CCCC(=O)c1cccc(C(C)C)c1, CCCC(=O)c1[c]ccc(C(C)C)c1 + [H], 112.0
methoxy: COCC(=O)c1cccc(C(C)C)c1, COCC(=O)c1[c]ccc(C(C)C)c1 + [H], 112.0
aminomethyl: CC(C)c1cccc(C(=O)CCN)c1, CC(C)c1cc[c]c(C(=O)CCN)c1 + [H], 112.1
hydroxymethyl: CC(C)c1cccc(C(=O)CCO)c1, CC(C)c1cc[c]c(C(=O)CCO)c1 + [H], 112.1
chloro: CC(C)c1cccc(C(=O)CCl)c1, CC(C)c1cc[c]c(C(=O)CCl)c1 + [H], 112.4
methylsulfonyl: CC(C)c1cccc(C(=O)CS(C)(=O)=O)c1, CC(C)c1cc[c]c(C(=O)CS(C)(=O)=O)c1 + [H], 112.8